**Enthalpies of isomers of C14H22N2O2S (calculated, isolated molecules, 298.15 K, from a machine-learned potential, ±1.2 kJ/mol)**

isomer,relative enthalpy (kJ/mol)
OCc1nc([C@@H](O)[C@]23CCCC[C@@H]2CCCC3)ns1,0.0
OCc1nc([C@@H](O)[C@]23CCCC[C@H]2CCCC3)ns1,6.5